A distorted molecule, calculated positions (bohr) and forces (hartree/bohr, ±0.00018). Atoms in the order of the SMILES, hydrogens last

[N-]=[N+]=C/C=C/CN:

Energy above the relaxed shape: 0.0935 hartree

Positions:
N1 0.961 -5.275 -6.069
N2 1.388 -3.557 -4.840
C3 1.845 -1.601 -3.420
C4 0.046 -0.865 -1.503
C5 -0.153 0.764 0.088
C6 -1.527 1.836 2.027
N7 -0.330 1.857 4.520
H8 3.601 -0.641 -3.785
H9 -1.654 -2.002 -1.368
H10 2.062 2.239 -0.038
H11 -2.199 3.753 1.664
H12 -3.168 0.579 1.891
H13 -1.551 2.493 5.844
H14 0.169 0.079 5.018

Forces:
N1 0.0017 0.0046 0.0028
N2 -0.0040 -0.0043 -0.0008
C3 0.0046 0.0087 0.0049
C4 -0.0387 -0.1456 -0.1049
C5 0.1756 0.1962 0.0605
C6 -0.0697 -0.0031 0.0447
N7 0.0067 -0.0034 -0.0062
H8 0.0004 0.0011 0.0007
H9 -0.0056 -0.0207 -0.0149
H10 -0.0533 -0.0354 0.0037
H11 0.0042 -0.0026 -0.0056
H12 -0.0211 0.0038 0.0171
H13 -0.0011 -0.0001 -0.0022
H14 0.0004 0.0007 0.0002